## Proton affinities of CC(=O)OCNS(=O)(=O)c1cccc(Cl)c1 (computed, gas phase, 298.15 K, machine-learned potential, ±3 kJ/mol)

ion formed: atom | proton affinity (kJ/mol)
CC(=[OH+])OCNS(=O)(=O)c1cccc(Cl)c1: O | 854
CC(=O)OCNS(=O)(=[OH+])c1cccc(Cl)c1: O | 833
CC(=O)[OH+]CNS(=O)(=O)c1cccc(Cl)c1: O | 784